# Calculated electron affinities of radicals (isolated molecules, 298.15 K, ±0.02 eV)

radical,anion,electron affinity (eV)
C#CCC([NH])CC,C#CCC([NH-])CC,1.088
C#CC[C](N)C#N,C#CC[C-](N)C#N,1.100
C#CCC([NH])CC1CC1,C#CCC([NH-])CC1CC1,1.186
C#CCC([NH])CC(C)C,C#CCC([NH-])CC(C)C,1.206
C#CCC([NH])CC#C,C#CCC([NH-])CC#C,1.270
C=C(C)C([NH])CC(=O)OC,C=C(C)C([NH-])CC(=O)OC,1.298
C#CCC[C](N)S(C)=O,C#CCC[C-](N)S(C)=O,1.323
C=C(C)C([NH])Cc1ccc(C(F)(F)F)cc1,C=C(C)C([NH-])Cc1ccc(C(F)(F)F)cc1,1.557
C#CCC([NH])c1ccc(C(F)(F)F)cc1,C#CCC([NH-])c1ccc(C(F)(F)F)cc1,1.638
C#CCC([NH])CNC(C)=O,C#CCC([NH-])CNC(C)=O,1.707
C#CCC(N)CNC([CH2])=O,C#CCC(N)CNC([CH2-])=O,1.773
C#CCC([NH])C#N,C#CCC([NH-])C#N,1.885
C=C(C)C(N)[CH]C(=O)OC,C=C(C)C(N)[CH-]C(=O)OC,1.933
C#CCCC(N)S([CH2])=O,C#CCCC(N)S([CH2-])=O,1.957
C#CCC(N)[CH]C(=O)O,C#CCC(N)[CH-]C(=O)O,2.002
C#CCCC([NH])S(C)=O,C#CCCC([NH-])S(C)=O,2.140
C#CCC(N)C[N]C(C)=O,C#CCC(N)C[N-]C(C)=O,2.858
[C]#CCC(N)CC,[C-]#CCC(N)CC,3.050
[C]#CCC(N)CC(C)C,[C-]#CCC(N)CC(C)C,3.084
[C]#CCC(N)CC1CC1,[C-]#CCC(N)CC1CC1,3.122
[C]#CCC(N)F,[C-]#CCC(N)F,3.151
[C]#CCC(N)CC#C,[C-]#CCC(N)CC#C,3.200
[C]#CCCC(N)S(C)=O,[C-]#CCCC(N)S(C)=O,3.298
[C]#CCC(N)c1ccc(C(F)(F)F)cc1,[C-]#CCC(N)c1ccc(C(F)(F)F)cc1,3.360
[C]#CCC(N)C#N,[C-]#CCC(N)C#N,3.525
[C]#CCC(N)CC(=O)O,[C-]#CCC(N)CC(=O)O,3.590
[C]#CCC(N)CNC(C)=O,[C-]#CCC(N)CNC(C)=O,3.600
C#CCC(N)CC([O])=O,C#CCC(N)CC(=O)[O-],3.709